# Conformers of C#CC/C=C/C=C\C=C/CO (computed, isolated molecules, atoms numbered as in the SMILES, hydrogens last, machine-learned potential, ±0.4 kJ/mol)

conformer  shape                                                                                            energy above the lowest (kJ/mol)
1          C2-C3-C4-C5 -122°; C4-C5-C6-C7 -179°; C6-C7-C8-C9 180°; C8-C9-C10-O11 -119°; C9-C10-O11-H23 55°  0.00
2          C2-C3-C4-C5 123°; C4-C5-C6-C7 180°; C6-C7-C8-C9 -179°; C8-C9-C10-O11 -119°; C9-C10-O11-H23 54°   0.03
3          C2-C3-C4-C5 0°; C4-C5-C6-C7 180°; C6-C7-C8-C9 178°; C8-C9-C10-O11 62°; C9-C10-O11-H23 45°        0.66
4          C2-C3-C4-C5 -127°; C4-C5-C6-C7 178°; C6-C7-C8-C9 179°; C8-C9-C10-O11 60°; C9-C10-O11-H23 45°     4.16
5          C2-C3-C4-C5 0°; C4-C5-C6-C7 -180°; C6-C7-C8-C9 -180°; C8-C9-C10-O11 0°; C9-C10-O11-H23 180°      6.31